Calculated deprotonation enthalpies of CSCC(C)CCN (isolated molecules, 298.15 K, machine-learned potential, ±0.5 kcal/mol)

ion formed: atom, deprotonation enthalpy (kcal/mol)
- CSCC(C)CC[NH-]: N, 387.6